## Geometry (calculated, gas phase, Å, at the energy minimum)

### CC(=O)/C=C/C=C\C=C\c1ccc(C)cc1, C15H16O

32
C15H16O
C 0.494 0.038 -1.932
C -1.268 0.088 0.546
H -2.624 0.024 3.716
H 2.387 0.241 3.765
C -0.215 -0.320 4.798
C -2.169 0.112 1.672
H 2.179 -1.508 3.746
C 2.307 -0.643 4.397
H 1.015 -0.142 -1.002
H -0.211 -0.054 0.735
C 1.138 -0.520 5.346
H -2.584 0.641 -3.189
C -0.497 -0.222 3.484
C -0.786 0.499 -4.346
H -1.296 0.683 -5.283
C -0.891 0.247 -1.933
H -3.216 0.258 1.434
H 2.286 -0.098 -3.086
H 3.215 -0.759 4.979
H 0.896 0.891 -6.384
H 0.313 -0.294 2.770
H -2.769 0.389 -0.873
C 1.381 0.287 -5.620
C -1.514 0.475 -3.163
C -1.834 -0.023 2.977
O 1.300 -0.586 6.551
H 2.385 0.676 -5.460
H -1.001 -0.249 5.540
C 0.591 0.291 -4.343
H 1.478 -0.727 -6.011
C -1.704 0.244 -0.720
C 1.216 0.062 -3.114

Rotational constants (GHz): 1.193, 0.155, 0.137

### N[SiH2]OC[SiH3], CH9NOSi2

14
CH9NOSi2
O 0.114 0.115 0.742
H -1.304 -2.684 0.850
H -0.648 2.555 -1.556
H 1.586 2.008 -0.088
Si 0.064 -2.545 0.320
N -0.854 2.426 -0.582
H 1.041 -2.821 1.388
H 0.261 -3.507 -0.785
Si 0.259 1.732 0.498
H 1.321 -0.690 -0.754
H -1.835 2.517 -0.387
H 0.072 2.293 1.841
H -0.392 -0.597 -1.150
C 0.314 -0.801 -0.337

Rotational constants (GHz): 9.500, 1.191, 1.130

### CSc1c[nH]c2cc(CN)ccc12, C10H12N2S

25
C10H12N2S
C -0.049 0.210 -4.232
H -2.140 1.048 2.934
H 0.630 -3.129 0.193
C 1.067 -0.798 -1.960
S 1.567 -0.130 -3.494
C 1.126 -2.119 -1.599
H -1.107 0.493 4.944
C 0.553 -0.082 -0.823
H -0.596 -0.715 -4.396
C -0.462 0.653 1.677
C -0.219 1.615 0.674
C -0.189 -0.685 1.442
C 0.318 -1.031 0.190
H -0.791 2.150 3.148
N -0.636 0.225 4.091
N 0.683 -2.262 -0.307
C -1.050 1.097 2.994
H -0.627 0.875 -3.594
H -0.365 -1.417 2.217
H 0.357 0.329 4.256
H 0.477 2.017 -1.321
C 0.281 1.266 -0.567
H 1.460 -2.965 -2.174
H -0.426 2.655 0.893
H 0.136 0.698 -5.187

Rotational constants (GHz): 1.748, 0.378, 0.326

### CCCC(=O)/N=C/P(C)C, C7H14NOP

24
C7H14NOP
C 0.835 0.635 -0.732
C -0.380 -0.458 0.872
H 3.487 1.750 -1.433
C 2.717 2.520 -1.415
H -1.063 2.751 -1.760
H -2.719 -2.811 1.803
C -1.685 -1.211 0.840
C -1.693 -2.448 1.722
H 1.650 -0.059 -0.492
H 2.612 2.900 -0.400
H 0.099 3.991 -2.251
C -0.054 3.128 -1.604
P 1.143 1.826 -2.064
O 0.482 -0.621 1.704
H -2.451 -0.494 1.145
H 3.039 3.328 -2.069
N -0.290 0.542 -0.134
H -1.909 -1.456 -0.201
C -0.797 -3.554 1.180
H 0.238 -3.220 1.125
H -1.114 -3.855 0.181
H -0.830 -4.434 1.820
H 0.053 3.423 -0.561
H -1.369 -2.170 2.724

Rotational constants (GHz): 2.781, 0.438, 0.419